**Calculated conformers (gas phase, atoms numbered as in the SMILES, hydrogens last, machine-learned potential, ±0.4 kJ/mol)**

**C1C[C@@H]2COS[C@@H]2N1**

conformer: shape; energy above the lowest (kJ/mol)
1: differs in other angles; 0.0
2: differs in other angles; 4.6
3: differs in other angles; 13.3

**C1C[C@@H]2CS[C@@H](C[C@@H]3C[C@@H]4CCSC[C@@H]4CN3)C[C@@H]2C1**

conformer: shape | energy above the lowest (kJ/mol)
1: S5-C6-C7-C8 -57°; C6-C7-C8-C9 -54° | 0.0
2: S5-C6-C7-C8 -180°; C6-C7-C8-C9 178° | 0.2
3: S5-C6-C7-C8 -56°; C6-C7-C8-C9 -55° | 1.9
4: S5-C6-C7-C8 -76°; C6-C7-C8-C9 82° | 5.2
5: S5-C6-C7-C8 -60°; C6-C7-C8-C9 94° | 10.9

**C1C[C@@H]2CS[C@@H](C[C@@H]3C[C@H]4CCSC[C@@H]4CN3)C[C@H]2C1**

1: S5-C6-C7-C8 -75°; C6-C7-C8-C9 -164°; C2 on C3 equatorial; C7 on C6 equatorial; C20 on C19 equatorial; C7 on C8 axial; C11 on C10 equatorial; C14 on C15 equatorial; C9 on C10 equatorial; C16 on C15 equatorial | 0.0
2: S5-C6-C7-C8 41°; C6-C7-C8-C9 178°; C2 on C3 equatorial; C7 on C6 equatorial; C20 on C19 equatorial; C7 on C8 axial; C11 on C10 equatorial; C14 on C15 equatorial; C9 on C10 equatorial; C16 on C15 equatorial | 5.7
3: S5-C6-C7-C8 -174°; C6-C7-C8-C9 -104°; C2 on C3 equatorial; C7 on C6 equatorial; C20 on C19 equatorial; C7 on C8 axial; C11 on C10 equatorial; C14 on C15 equatorial; C9 on C10 equatorial; C16 on C15 equatorial | 9.1
4: S5-C6-C7-C8 -176°; C6-C7-C8-C9 -101°; C2 on C3 equatorial; C7 on C6 equatorial; C20 on C19 equatorial; C7 on C8 axial; C11 on C10 equatorial; C14 on C15 equatorial; C9 on C10 equatorial; C16 on C15 equatorial | 9.2
5: S5-C6-C7-C8 -176°; C6-C7-C8-C9 178° | 28.9

**C1C[C@@H]2CS[C@H](C[C@@H]3C[C@@H]4CCSC[C@@H]4CN3)C[C@@H]2C1**

1: S5-C6-C7-C8 62°; C6-C7-C8-C9 -172° | 0.0
2: S5-C6-C7-C8 60°; C6-C7-C8-C9 42° | 6.4
3: S5-C6-C7-C8 172°; C6-C7-C8-C9 -55° | 6.7
4: S5-C6-C7-C8 54°; C6-C7-C8-C9 174° | 7.5
5: S5-C6-C7-C8 173°; C6-C7-C8-C9 -144° | 8.8